Proton affinities (computed, gas phase, 298.15 K, ±0.5 kcal/mol):

COc1ccc(S)o1:

| ion formed | atom | proton affinity (kcal/mol) |
| --- | --- | --- |
| COc1ccc([SH2+])o1 | S | 188.7 |
| C[OH+]c1ccc(S)o1 | O | 176.9 |

COc1ccc(SC)o1:

| ion formed | atom | proton affinity (kcal/mol) |
| --- | --- | --- |
| COc1ccc([SH+]C)o1 | S | 201.3 |
| C[OH+]c1ccc(SC)o1 | O | 179.2 |